Bond dissociation enthalpy by substituent, calculated (gas phase, 298.15 K, from a machine-learned potential, ±0.03 eV)

substituent: molecule | product | bond dissociation enthalpy (eV)
- isopropyl: CC(C)c1cccc(S(=O)(=O)NCS(C)(=O)=O)c1 | CC(C)c1cccc(S(=O)(=O)N[CH]S(C)(=O)=O)c1 + [H] | 4.027
- cyclopropyl: CS(=O)(=O)CNS(=O)(=O)c1cccc(C2CC2)c1 | CS(=O)(=O)[CH]NS(=O)(=O)c1cccc(C2CC2)c1 + [H] | 4.044
- H: CS(=O)(=O)CNS(=O)(=O)c1ccccc1 | CS(=O)(=O)[CH]NS(=O)(=O)c1ccccc1 + [H] | 4.048
- chloro: CS(=O)(=O)CNS(=O)(=O)c1cccc(Cl)c1 | CS(=O)(=O)[CH]NS(=O)(=O)c1cccc(Cl)c1 + [H] | 4.054
- nitro: CS(=O)(=O)CNS(=O)(=O)c1cccc([N+](=O)[O-])c1 | CS(=O)(=O)[CH]NS(=O)(=O)c1cccc([N+](=O)[O-])c1 + [H] | 4.066

- carbamoyl: NC(=O)CNC(=O)NCS | NC(=O)C[N]C(=O)NCS + [H] | 4.396
- H: CNC(=O)NCS | C[N]C(=O)NCS + [H] | 4.429
- ethynyl: C#CCNC(=O)NCS | C#CC[N]C(=O)NCS + [H] | 4.466
- methyl: CCNC(=O)NCS | CC[N]C(=O)NCS + [H] | 4.469
- acetoxy: CC(=O)OCNC(=O)NCS | CC(=O)OC[N]C(=O)NCS + [H] | 4.628

- phenyl: CCCC(=O)Nc1cccc(-c2ccccc2)c1 | CCCC(=O)[N]c1cccc(-c2ccccc2)c1 + [H] | 4.171
- amino: CCCC(=O)Nc1cccc(N)c1 | CCCC(=O)[N]c1cccc(N)c1 + [H] | 4.182
- ethynyl: C#Cc1cccc(NC(=O)CCC)c1 | C#Cc1cccc([N]C(=O)CCC)c1 + [H] | 4.211
- acetamido: CCCC(=O)Nc1cccc(NC(C)=O)c1 | CCCC(=O)[N]c1cccc(NC(C)=O)c1 + [H] | 4.246
- carboxy: CCCC(=O)Nc1cccc(C(=O)O)c1 | CCCC(=O)[N]c1cccc(C(=O)O)c1 + [H] | 4.364